Computed positions (Å) and forces (eV/Å, ±0.009), a distorted molecule. Atoms in the order of the SMILES, hydrogens last

# CO[C@@H](O)/C=C/C1CCC1

Energy above the relaxed shape: 0.350 eV

atom x y z Fx Fy Fz
C1 -1.622 3.598 -0.009 -1.805 0.376 0.747
O2 -1.021 2.336 0.109 0.490 -0.068 -0.026
C3 0.151 2.278 -0.643 0.011 0.411 -0.796
O4 1.148 3.144 -0.150 -1.019 1.314 -2.480
C5 0.665 0.897 -0.712 -0.376 -1.339 0.376
C6 0.054 -0.158 -0.147 1.910 -0.302 -0.344
C7 0.629 -1.545 -0.131 -0.954 0.216 0.237
C8 0.817 -2.305 1.221 -0.297 1.137 0.778
C9 0.341 -3.579 0.510 -0.973 -1.380 2.057
C10 -0.326 -2.701 -0.526 -0.472 0.204 -0.773
H11 -0.995 4.433 0.350 -0.169 -0.490 -0.225
H12 -1.981 3.784 -1.033 0.413 0.012 0.097
H13 -2.555 3.529 0.613 0.957 0.262 -0.426
H14 -0.081 2.633 -1.676 0.300 0.064 0.596
H15 1.482 2.809 0.634 0.856 -1.150 2.258
H16 1.590 0.731 -1.251 0.002 0.241 -0.021
H17 -0.824 -0.030 0.411 -1.254 0.301 0.579
H18 1.536 -1.590 -0.697 0.563 -0.042 -0.429
H19 1.817 -2.261 1.676 -0.365 -0.107 -0.104
H20 0.054 -1.910 1.965 0.857 -0.636 -0.797
H21 1.156 -4.158 0.105 0.305 -0.059 -0.154
H22 -0.285 -4.291 1.173 0.797 1.068 -1.258
H23 -0.310 -3.024 -1.567 0.006 -0.019 0.042
H24 -1.363 -2.456 -0.267 0.218 -0.013 0.064